Reaction thermochemistry (calculated, gas phase, 298.15 K, ±0.7 kcal/mol)

reaction: reaction enthalpy (kcal/mol)
C=Cc1sc(N)cc1[N+](=O)[O-] + O → C=Cc1ccc(N)s1 + O[N+](=O)[O-]: 28.2